Electron affinities of radicals (computed, gas phase, 298.15 K, machine-learned potential, ±2 kJ/mol)

radical: anion; electron affinity (kJ/mol)
CSC[N]S(=O)(=O)CS: CSC[N-]S(=O)(=O)CS; 334.9
CSCNS(=O)(=O)[CH]S: CSCNS(=O)(=O)[CH-]S; 228.4
CSCNS(=O)(=O)C[S]: CSCNS(=O)(=O)C[S-]; 301.9